## Conformers (computed, gas phase, atoms numbered as in the SMILES, hydrogens last, machine-learned potential, ±0.1 kcal/mol)

### CC(C)(C)CNC(=O)OCS(C)(=O)=O

conformer: shape | energy above the lowest (kcal/mol)
- 1: C1-C2-C5-N6 62°; C2-C5-N6-C7 101°; C5-N6-C7-O8 4°; N6-C7-O9-C10 -179°; C7-O9-C10-S11 -93° | 0.00
- 2: C1-C2-C5-N6 61°; C2-C5-N6-C7 -102°; C5-N6-C7-O8 -3°; N6-C7-O9-C10 178°; C7-O9-C10-S11 -96° | 0.31
- 3: C1-C2-C5-N6 -60°; C2-C5-N6-C7 105°; C5-N6-C7-O8 -2°; N6-C7-O9-C10 -175°; C7-O9-C10-S11 78° | 0.60
- 4: C1-C2-C5-N6 178°; C2-C5-N6-C7 -98°; C5-N6-C7-O8 172°; N6-C7-O9-C10 -179°; C7-O9-C10-S11 -97° | 1.02

### N[C@H]1CC[C@H](c2ccco2)C1

- 1: H12-N1-C2-C3 -178°; C4-C5-C6-C7 0° | 0.00
- 2: H12-N1-C2-C3 66°; C4-C5-C6-C7 120° | 0.34
- 3: H12-N1-C2-C3 63°; C4-C5-C6-C7 119° | 0.51
- 4: H12-N1-C2-C3 -174°; C4-C5-C6-C7 123° | 0.93
- 5: H12-N1-C2-C3 -56°; C4-C5-C6-C7 126° | 0.94

### CCC1=C[C@H](CCO)C1

- 1: C1-C2-C3-C4 122°; C4-C5-C6-C7 -47°; C5-C6-C7-O8 70°; C6-C7-O8-H21 -64° | 0.00
- 2: C1-C2-C3-C4 119°; C4-C5-C6-C7 69°; C5-C6-C7-O8 63°; C6-C7-O8-H21 179° | 0.28
- 3: C1-C2-C3-C4 -120°; C4-C5-C6-C7 -170°; C5-C6-C7-O8 -64°; C6-C7-O8-H21 179° | 0.30
- 4: C1-C2-C3-C4 121°; C4-C5-C6-C7 -173°; C5-C6-C7-O8 179°; C6-C7-O8-H21 -61° | 0.50
- 5: C1-C2-C3-C4 121°; C4-C5-C6-C7 71°; C5-C6-C7-O8 -178°; C6-C7-O8-H21 -59° | 0.52

### O=S(=O)(Nc1ccccn1)[C@H]1CCCCC[C@@H](CCO)C1

- 1: O1-S2-N4-C5 -170°; S2-N4-C5-C6 -35°; O1-S2-C11-C12 -75°; C16-C17-C18-C19 -61°; C17-C18-C19-O20 -56° | 0.00
- 2: O1-S2-N4-C5 -42°; S2-N4-C5-C6 46°; O1-S2-C11-C12 -75°; C16-C17-C18-C19 -162°; C17-C18-C19-O20 -173° | 0.16
- 3: O1-S2-N4-C5 -176°; S2-N4-C5-C6 -58°; O1-S2-C11-C12 55°; C16-C17-C18-C19 -151°; C17-C18-C19-O20 -44°; hydrogen bond O20-H···O3 2.21 Å | 0.97
- 4: O1-S2-N4-C5 -36°; S2-N4-C5-C6 150°; O1-S2-C11-C12 -174°; C16-C17-C18-C19 -168°; C17-C18-C19-O20 64° | 1.97
- 5: O1-S2-N4-C5 176°; S2-N4-C5-C6 -44°; O1-S2-C11-C12 47°; C16-C17-C18-C19 59°; C17-C18-C19-O20 -81° | 3.02

### F[C@H]1CN(c2ccccc2)CCO1

conformer: shape; energy above the lowest (kcal/mol)
- 1: C3-N4-C5-C6 -124°; 0.00
- 2: C3-N4-C5-C6 -171°; 1.70
- 3: C3-N4-C5-C6 -27°; 2.93
- 4: C3-N4-C5-C6 177°; 3.26
- 5: C3-N4-C5-C6 175°; 3.83

### O=C(Nc1nccc2ccccc12)[C@H]1CCSC1

conformer: shape | energy above the lowest (kcal/mol)
- 1: O1-C2-N3-C4 9°; C2-N3-C4-N5 124°; O1-C2-C14-C15 4° | 0.00
- 2: O1-C2-N3-C4 164°; C2-N3-C4-N5 -13°; O1-C2-C14-C15 2° | 0.42
- 3: O1-C2-N3-C4 171°; C2-N3-C4-N5 -21°; O1-C2-C14-C15 -81° | 0.44
- 4: O1-C2-N3-C4 176°; C2-N3-C4-N5 -4°; O1-C2-C14-C15 -15° | 0.73
- 5: O1-C2-N3-C4 -175°; C2-N3-C4-N5 5°; O1-C2-C14-C15 -104° | 0.78